**Computed conformers (gas phase, atoms numbered as in the SMILES, hydrogens last, machine-learned potential, ±0.4 kJ/mol)**

Oc1cnc(CC2CCCCC2)c(F)c1:

conformer: shape | ΔE (kJ/mol)
- 1: H16-O1-C2-C3 -1°; N4-C5-C6-C7 -75°; C5-C6-C7-C8 172°; C6 on C7 equatorial | 0.00
- 2: H16-O1-C2-C3 179°; N4-C5-C6-C7 -76°; C5-C6-C7-C8 -62°; C6 on C7 equatorial | 2.68
- 3: H16-O1-C2-C3 0°; N4-C5-C6-C7 -88°; C5-C6-C7-C8 62°; C6 on C7 equatorial | 3.61
- 4: H16-O1-C2-C3 -179°; N4-C5-C6-C7 -101°; C5-C6-C7-C8 -173°; C6 on C7 equatorial | 3.66

CC(=O)NC[C@H](O)[C@@H](O)[S@](C)=O:

- 1: C1-C2-N4-C5 -178°; C2-N4-C5-C6 -69°; N4-C5-C6-O7 83°; C5-C6-O7-H20 -33°; C5-C6-C8-O9 179°; hydrogen bond N4-H···O12 2.19 Å; hydrogen bond O7-H···O3 1.82 Å; hydrogen bond O9-H···O7 2.12 Å | 0.00
- 2: C1-C2-N4-C5 180°; C2-N4-C5-C6 -69°; N4-C5-C6-O7 83°; C5-C6-O7-H20 -33°; C5-C6-C8-O9 179°; hydrogen bond N4-H···O12 2.19 Å; hydrogen bond O7-H···O3 1.82 Å; hydrogen bond O9-H···O7 2.12 Å | 1.62
- 3: C1-C2-N4-C5 179°; C2-N4-C5-C6 -73°; N4-C5-C6-O7 -108°; C5-C6-O7-H20 -78°; C5-C6-C8-O9 -66°; hydrogen bond O7-H···O12 1.91 Å; hydrogen bond O9-H···O3 1.78 Å | 9.60
- 4: C1-C2-N4-C5 175°; C2-N4-C5-C6 66°; N4-C5-C6-O7 -85°; C5-C6-O7-H20 42°; C5-C6-C8-O9 161°; hydrogen bond O7-H···O3 1.77 Å; hydrogen bond O9-H···O7 1.95 Å | 12.36
- 5: C1-C2-N4-C5 175°; C2-N4-C5-C6 -76°; N4-C5-C6-O7 -68°; C5-C6-O7-H20 171°; C5-C6-C8-O9 73°; hydrogen bond O7-H···O12 1.92 Å; hydrogen bond O9-H···O7 2.09 Å | 12.54

CC(=O)NC[C@H](O)[C@@H](O)[S@@](C)=O:

- 1: C1-C2-N4-C5 180°; C2-N4-C5-C6 -79°; N4-C5-C6-O7 55°; C5-C6-O7-H20 11°; C5-C6-C8-O9 -60°; hydrogen bond N4-H···O12 2.15 Å; hydrogen bond O7-H···O3 1.87 Å; hydrogen bond O9-H···O12 1.93 Å | 0.00
- 2: C1-C2-N4-C5 180°; C2-N4-C5-C6 90°; N4-C5-C6-O7 60°; C5-C6-O7-H20 -167°; C5-C6-C8-O9 172°; hydrogen bond O7-H···O9 2.21 Å; hydrogen bond O9-H···O12 1.84 Å | 2.29
- 3: C1-C2-N4-C5 -179°; C2-N4-C5-C6 -72°; N4-C5-C6-O7 75°; C5-C6-O7-H20 -19°; C5-C6-C8-O9 96°; hydrogen bond O7-H···O3 1.76 Å; hydrogen bond O9-H···O7 1.97 Å | 20.68
- 4: C1-C2-N4-C5 -174°; C2-N4-C5-C6 -73°; N4-C5-C6-O7 75°; C5-C6-O7-H20 -19°; C5-C6-C8-O9 96°; hydrogen bond O7-H···O3 1.76 Å; hydrogen bond O9-H···O7 1.97 Å | 20.85
- 5: C1-C2-N4-C5 -171°; C2-N4-C5-C6 -67°; N4-C5-C6-O7 83°; C5-C6-O7-H20 -40°; C5-C6-C8-O9 178°; hydrogen bond O7-H···O3 1.81 Å; hydrogen bond O9-H···O7 2.10 Å | 25.38

CS(=O)(=O)/C=C\c1c(Br)nnc2ncccc12:

- 1: C1-S2-C5-C6 129°; C5-C6-C7-C8 -120° | 0.00
- 2: C1-S2-C5-C6 -99°; C5-C6-C7-C8 102° | 0.16
- 3: C1-S2-C5-C6 72°; C5-C6-C7-C8 -105° | 0.47
- 4: C1-S2-C5-C6 -117°; C5-C6-C7-C8 -111° | 9.00